# Bond dissociation enthalpy by substituent, computed (gas phase, 298.15 K, machine-learned potential, ±2 kJ/mol)

substituent: molecule | product | bond dissociation enthalpy (kJ/mol)
ethynyl: C#Cc1cc2ccc(C3CC3)cc2o1 | C#Cc1[c]c2ccc(C3CC3)cc2o1 + [H] | 504
methoxycarbonyl: COC(=O)c1cc2ccc(C3CC3)cc2o1 | COC(=O)c1[c]c2ccc(C3CC3)cc2o1 + [H] | 505
amino: Nc1cc2ccc(C3CC3)cc2o1 | Nc1[c]c2ccc(C3CC3)cc2o1 + [H] | 505
cyano: N#Cc1cc2ccc(C3CC3)cc2o1 | N#Cc1[c]c2ccc(C3CC3)cc2o1 + [H] | 506
acetyl: CC(=O)c1cc2ccc(C3CC3)cc2o1 | CC(=O)c1[c]c2ccc(C3CC3)cc2o1 + [H] | 506
carbamoyl: NC(=O)c1cc2ccc(C3CC3)cc2o1 | NC(=O)c1[c]c2ccc(C3CC3)cc2o1 + [H] | 508
acetamido: CC(=O)Nc1cc2ccc(C3CC3)cc2o1 | CC(=O)Nc1[c]c2ccc(C3CC3)cc2o1 + [H] | 509
methylsulfonyl: CS(=O)(=O)c1cc2ccc(C3CC3)cc2o1 | CS(=O)(=O)c1[c]c2ccc(C3CC3)cc2o1 + [H] | 509